Electron affinities of radicals, computed (gas phase, 298.15 K, ±0.4 kcal/mol):

radical: anion, electron affinity (kcal/mol)
[C]#CCC(C)C: [C-]#CCC(C)C, 66.7